**Enthalpies of homolysis, calculated (gas phase, 298.15 K, from a machine-learned potential, ±0.5 kcal/mol)**

**O=C(C=CCS)CF**

bond: radicals formed, enthalpy of homolysis (kcal/mol)
C-S: [CH2]C=CC(=O)CF + [SH], 56.3
C-H: O=C(C=C[CH]S)CF + [H], 78.0
C-C: O=[C]C=CCS + [CH2]F, 82.5
S-H: O=C(C=CC[S])CF + [H], 87.8
C-H: O=C([CH]F)C=CCS + [H], 90.4
C-C: [CH]=CC(=O)CF + [CH2]S, 96.4
C-C: O=[C]CF + [CH]=CCS, 97.7
C-F: [CH2]C(=O)C=CCS + [F], 104.2
C-H: O=C(C=[C]CS)CF + [H], 108.1
C-H: O=C([C]=CCS)CF + [H], 109.2

**O=CC=CF**

C-H: O=[C]C=CF + [H], 89.9
C-C: [CH]=O + [CH]=CF, 99.9
C-H: O=CC=[C]F + [H], 112.8
C-H: O=C[C]=CF + [H], 116.0
C-F: [CH]=CC=O + [F], 124.3

**C=CC1CC(F)OC1=O**

C-H: C=C[C]1CC(F)OC1=O + [H], 80.1
C-C: [CH]=C + O=C1[CH]CC(F)O1, 95.5
C-H: C=CC1[CH]C(F)OC1=O + [H], 101.9
C-H: C=CC1C[C](F)OC1=O + [H], 102.1
C-H: C=[C]C1CC(F)OC1=O + [H], 108.9
C-H: [CH]=CC1CC(F)OC1=O + [H], 111.0
C-F: C=CC1C[CH]OC1=O + [F], 117.9